Conformers (computed, gas phase, atoms numbered as in the SMILES, hydrogens last, from a machine-learned potential, ±0.4 kJ/mol):

COC(=O)[C@@H]1CC[C@H]([SiH3])C1:

conformer,shape,ΔE (kJ/mol)
1,C1-O2-C3-O4 1°; O2-C3-C5-C6 -164°,0.0
2,C1-O2-C3-O4 1°; O2-C3-C5-C6 -168°,0.1
3,C1-O2-C3-O4 -1°; O2-C3-C5-C6 -87°,0.5
4,C1-O2-C3-O4 -1°; O2-C3-C5-C6 -95°,0.7
5,C1-O2-C3-O4 0°; O2-C3-C5-C6 50°,3.0

COC(=O)[C@@H]1CC[C@@H]([Si](C)(C)C)C1:

conformer,shape,ΔE (kJ/mol)
1,C1-O2-C3-O4 1°; O2-C3-C5-C6 -154°; C7-C8-Si9-C10 62°,0.0
2,C1-O2-C3-O4 1°; O2-C3-C5-C6 -160°; C7-C8-Si9-C10 179°,0.1
3,C1-O2-C3-O4 -1°; O2-C3-C5-C6 -77°; C7-C8-Si9-C10 -61°,0.5
4,C1-O2-C3-O4 0°; O2-C3-C5-C6 -176°; C7-C8-Si9-C10 -179°,0.6
5,C1-O2-C3-O4 -1°; O2-C3-C5-C6 -80°; C7-C8-Si9-C10 61°,0.7

COC(=O)[C@@H]1CC[C@H](c2ccc(C)cc2)C1:

conformer,shape,ΔE (kJ/mol)
1,C1-O2-C3-O4 -1°; O2-C3-C5-C6 -87°; C7-C8-C9-C10 117°,0.0
2,C1-O2-C3-O4 -1°; O2-C3-C5-C6 -83°; C7-C8-C9-C10 -66°,0.2
3,C1-O2-C3-O4 1°; O2-C3-C5-C6 -161°; C7-C8-C9-C10 121°,2.5
4,C1-O2-C3-O4 1°; O2-C3-C5-C6 -163°; C7-C8-C9-C10 121°,2.6
5,C1-O2-C3-O4 2°; O2-C3-C5-C6 -164°; C7-C8-C9-C10 123°,3.3

COC(=O)[C@@H]1CC[C@@H](c2ccc([N+](=O)[O-])cc2)C1:

conformer,shape,ΔE (kJ/mol)
1,C1-O2-C3-O4 -2°; O2-C3-C5-C6 -76°; C7-C8-C9-C10 57°; C11-C12-N13-O14 180°,0.0
2,C1-O2-C3-O4 0°; O2-C3-C5-C6 -134°; C7-C8-C9-C10 58°; C11-C12-N13-O14 -180°,0.6
3,C1-O2-C3-O4 1°; O2-C3-C5-C6 -160°; C7-C8-C9-C10 60°; C11-C12-N13-O14 0°,0.8
4,C1-O2-C3-O4 0°; O2-C3-C5-C6 -77°; C7-C8-C9-C10 50°; C11-C12-N13-O14 0°,1.3
5,C1-O2-C3-O4 -1°; O2-C3-C5-C6 -80°; C7-C8-C9-C10 6°; C11-C12-N13-O14 -2°,1.5

COC(=O)[C@@H]1CC[C@H](c2ccc([N+](=O)[O-])cc2)C1:

conformer,shape,ΔE (kJ/mol)
1,C1-O2-C3-O4 -1°; O2-C3-C5-C6 -85°; C7-C8-C9-C10 115°; C11-C12-N13-O14 -179°,0.0
2,C1-O2-C3-O4 1°; O2-C3-C5-C6 -153°; C7-C8-C9-C10 120°; C11-C12-N13-O14 -2°,5.2
3,C1-O2-C3-O4 1°; O2-C3-C5-C6 -163°; C7-C8-C9-C10 123°; C11-C12-N13-O14 178°,5.3

COC(=O)[C@@H]1CC[C@@H](c2ccccc2)C1:

conformer,shape,ΔE (kJ/mol)
1,C1-O2-C3-O4 1°; O2-C3-C5-C6 -158°; C7-C8-C9-C10 59°,0.0
2,C1-O2-C3-O4 -1°; O2-C3-C5-C6 -80°; C7-C8-C9-C10 57°,0.1
3,C1-O2-C3-O4 0°; O2-C3-C5-C6 -75°; C7-C8-C9-C10 51°,2.1
4,C1-O2-C3-O4 1°; O2-C3-C5-C6 -154°; C7-C8-C9-C10 4°,2.5
5,C1-O2-C3-O4 0°; O2-C3-C5-C6 65°; C7-C8-C9-C10 55°,3.2